# Bond dissociation enthalpy by substituent (calculated, gas phase, 298.15 K, ±0.5 kcal/mol)

| substituent | molecule | product | bond dissociation enthalpy (kcal/mol) |
| --- | --- | --- | --- |
| 4-methoxyphenyl | COc1ccc(NC(=O)NC2CO2)cc1 | COc1ccc(N[C]=O)cc1 + [NH]C1CO1 | 90.5 |
| methoxycarbonyl | COC(=O)NC(=O)NC1CO1 | COC(=O)N[C]=O + [NH]C1CO1 | 98.6 |
| carbamoyl | NC(=O)NC(=O)NC1CO1 | NC(=O)N[C]=O + [NH]C1CO1 | 93.5 |
| acetamido | CC(=O)NNC(=O)NC1CO1 | CC(=O)NN[C]=O + [NH]C1CO1 | 93.6 |
| H | NC(=O)NC1CO1 | N[C]=O + [NH]C1CO1 | 91.3 |

| substituent | molecule | product | bond dissociation enthalpy (kcal/mol) |
| --- | --- | --- | --- |
| hydroxymethyl | CC(=O)CC(=O)NCCO | CC(=O)CC(=O)[N]CCO + [H] | 110.4 |
| methylsulfonyl | CC(=O)CC(=O)NCS(C)(=O)=O | CC(=O)CC(=O)[N]CS(C)(=O)=O + [H] | 111.6 |
| acetyl | CC(=O)CNC(=O)CC(C)=O | CC(=O)C[N]C(=O)CC(C)=O + [H] | 110.2 |
| hydroxy | CC(=O)CC(=O)NCO | CC(=O)CC(=O)[N]CO + [H] | 111.2 |
| nitro | CC(=O)CC(=O)NC[N+](=O)[O-] | CC(=O)CC(=O)[N]C[N+](=O)[O-] + [H] | 113.3 |

| substituent | molecule | product | bond dissociation enthalpy (kcal/mol) |
| --- | --- | --- | --- |
| trifluoromethyl | NCC(CC1CCC1)C(F)(F)F | N[CH]C(CC1CCC1)C(F)(F)F + [H] | 91.4 |
| carbamoyl | NCC(CC1CCC1)C(N)=O | N[CH]C(CC1CCC1)C(N)=O + [H] | 92.8 |
| phenyl | NCC(CC1CCC1)c1ccccc1 | N[CH]C(CC1CCC1)c1ccccc1 + [H] | 92.8 |
| chloromethyl | NCC(CCl)CC1CCC1 | N[CH]C(CCl)CC1CCC1 + [H] | 92.7 |
| 4-methylphenyl | Cc1ccc(C(CN)CC2CCC2)cc1 | Cc1ccc(C([CH]N)CC2CCC2)cc1 + [H] | 92.8 |